Computed bonds broken and formed (gas phase, 298.15 K, bond dissociation enthalpies in kJ/mol, ±2 kJ/mol)

O=CCOc1cccc(C(=O)O)c1 + F → O=C(O)c1cccc(F)c1 + O=CCO; broken C-O in O=CCOc1cccc(C(=O)O)c1 424.5, F-H in F 570.3; formed C-F in O=C(O)c1cccc(F)c1 528.3, O-H in O=CCO 454.2; ΔH 994.8 - 982.5 = 12.3 kJ/mol